Enthalpies of homolysis, computed (isolated molecules, 298.15 K, machine-learned potential, ±0.5 kcal/mol)

NC1CCCC(S)N1:

| bond | radicals formed | enthalpy of homolysis (kcal/mol) |
| --- | --- | --- |
| N-H | [NH]C1CCCC(S)N1 + [H] | 101.7 |
| C-H | NC1[CH]CCC(S)N1 + [H] | 100.8 |
| C-H | NC1CC[CH]C(S)N1 + [H] | 99.3 |
| C-H | NC1C[CH]CC(S)N1 + [H] | 98.9 |
| N-H | NC1CCCC(S)[N]1 + [H] | 96.9 |
| C-H | N[C]1CCCC(S)N1 + [H] | 91.0 |
| C-H | NC1CCC[C](S)N1 + [H] | 88.6 |
| S-H | NC1CCCC([S])N1 + [H] | 88.4 |
| C-N | [NH2] + SC1CCC[CH]N1 | 83.3 |
| C-S | NC1CCC[CH]N1 + [SH] | 69.1 |

CC(C)(C)CS(=O)(=O)c1nc[nH]n1:

| bond | radicals formed | enthalpy of homolysis (kcal/mol) |
| --- | --- | --- |
| C-H | CC(C)(C)CS(=O)(=O)c1n[c][nH]n1 + [H] | 119.0 |
| N-H | CC(C)(C)CS(=O)(=O)C1=N[N]C=N1 + [H] | 110.7 |
| C-H | [CH2]C(C)(C)CS(=O)(=O)c1nc[nH]n1 + [H] | 103.0 |
| C-H | CC(C)(C)[CH]S(=O)(=O)c1nc[nH]n1 + [H] | 100.1 |
| C-C | C[C](C)C + [CH2]S(=O)(=O)c1nc[nH]n1 | 89.8 |
| C-C | [CH3] + C[C](C)CS(=O)(=O)c1nc[nH]n1 | 83.9 |
| C-S | CC(C)(C)C[S](=O)=O + [c]1nc[nH]n1 | 81.2 |
| C-S | [CH2]C(C)(C)C + O=[S](=O)c1nc[nH]n1 | 73.7 |

c1ccc(OC2=NNCC2)cc1:

| bond | radicals formed | enthalpy of homolysis (kcal/mol) |
| --- | --- | --- |
| C-H | [c]1ccc(OC2=NNCC2)cc1 + [H] | 113.3 |
| C-H | [c]1ccccc1OC1=NNCC1 + [H] | 113.0 |
| C-H | [c]1cccc(OC2=NNCC2)c1 + [H] | 112.8 |
| C-H | [CH]1CC(Oc2ccccc2)=NN1 + [H] | 90.6 |
| N-H | c1ccc(OC2=N[N]CC2)cc1 + [H] | 84.0 |
| C-H | [CH]1CNN=C1Oc1ccccc1 + [H] | 83.8 |
| C-O | [O]c1ccccc1 + [C]1=NNCC1 | 82.6 |
| C-O | [c]1ccccc1 + [O]C1=NNCC1 | 64.3 |

C=CCNC[N+](=O)[O-]:

| bond | radicals formed | enthalpy of homolysis (kcal/mol) |
| --- | --- | --- |
| C-H | [CH]=CCNC[N+](=O)[O-] + [H] | 111.6 |
| C-H | C=[C]CNC[N+](=O)[O-] + [H] | 109.5 |
| N-H | C=CC[N]C[N+](=O)[O-] + [H] | 103.0 |
| C-C | [CH]=C + [CH2]NC[N+](=O)[O-] | 95.6 |
| C-N | C=CC[NH] + [CH2][N+](=O)[O-] | 88.5 |
| C-H | C=CCN[CH][N+](=O)[O-] + [H] | 84.1 |
| C-H | C=C[CH]NC[N+](=O)[O-] + [H] | 80.7 |
| C-N | [CH2]C=C + [NH]C[N+](=O)[O-] | 71.7 |
| C-N | [CH2]NCC=C + O=[N+][O-] | 58.7 |

CC(C)(C)c1cccc(C(N)=O)c1:

| bond | radicals formed | enthalpy of homolysis (kcal/mol) |
| --- | --- | --- |
| C-H | CC(C)(C)c1c[c]cc(C(N)=O)c1 + [H] | 112.5 |
| C-H | CC(C)(C)c1[c]ccc(C(N)=O)c1 + [H] | 111.6 |
| C-H | CC(C)(C)c1cc[c]c(C(N)=O)c1 + [H] | 111.1 |
| N-H | CC(C)(C)c1cccc(C([NH])=O)c1 + [H] | 110.3 |
| C-H | CC(C)(C)c1[c]c(C(N)=O)ccc1 + [H] | 109.7 |
| C-H | [CH2]C(C)(C)c1cccc(C(N)=O)c1 + [H] | 102.2 |
| C-C | CC(C)(C)c1c[c]ccc1 + N[C]=O | 100.6 |
| C-C | C[C](C)C + NC(=O)c1c[c]ccc1 | 98.9 |
| C-N | CC(C)(C)c1cccc([C]=O)c1 + [NH2] | 97.9 |
| C-C | [CH3] + C[C](C)c1cccc(C(N)=O)c1 | 76.1 |

O=C1OC(O)CC1C(F)(F)F:

| bond | radicals formed | enthalpy of homolysis (kcal/mol) |
| --- | --- | --- |
| C-F | O=C1OC(O)CC1[C](F)F + [F] | 126.5 |
| O-H | [O]C1CC(C(F)(F)F)C(=O)O1 + [H] | 108.5 |
| C-H | O=C1OC(O)[CH]C1C(F)(F)F + [H] | 102.2 |
| C-O | O=C1O[CH]CC1C(F)(F)F + [OH] | 101.5 |
| C-H | O=C1O[C](O)CC1C(F)(F)F + [H] | 98.5 |
| C-H | O=C1OC(O)C[C]1C(F)(F)F + [H] | 97.9 |
| C-C | O=C1[CH]CC(O)O1 + F[C](F)F | 91.7 |